Tautomers (calculated, gas phase, 298.15 K, ±0.6 kcal/mol)

tautomer A: tautomer B | ΔH (A to B) (kcal/mol) | ΔG (A to B) (kcal/mol) | B at equilibrium (%)
C#Cc1nc2cc(C(=N)O)ccc2[nH]1: C#Cc1nc2ccc(C(N)=O)cc2[nH]1 | -11.9 | -12.1 | >99
C#Cc1nc2cc(C(N)=O)ccc2[nH]1: C#Cc1nc2ccc(C(N)=O)cc2[nH]1 | -0.1 | 0.0 | 52
C#Cc1nc2ccc(C(=N)O)cc2[nH]1: C#Cc1nc2ccc(C(N)=O)cc2[nH]1 | -11.5 | -11.8 | >99
C#CC1=Nc2cc(=C(N)O)ccc2=N1: C#Cc1nc2ccc(C(N)=O)cc2[nH]1 | -34.1 | -34.0 | >99
C#Cc1nc2cc(C)ccc2[nH]1: C#Cc1nc2ccc(C)cc2[nH]1 | -0.2 | -0.1 | 56
C#CC1=NC2=CC(C=O)C=CC2=N1: C#Cc1nc2ccc(C=O)cc2[nH]1 | -38.4 | -37.7 | >99
C#Cc1nc2cc(C=O)ccc2[nH]1: C#Cc1nc2ccc(C=O)cc2[nH]1 | 0.1 | 0.1 | 46
C#CC1=Nc2cc(=CO)ccc2=N1: C#Cc1nc2ccc(C=O)cc2[nH]1 | -30.3 | -30.3 | >99
C#Cc1nc2cc(CC)ccc2[nH]1: C#Cc1nc2ccc(CC)cc2[nH]1 | -0.2 | -0.2 | 56
C#Cc1nc2cc(CN)ccc2[nH]1: C#Cc1nc2ccc(CN)cc2[nH]1 | -0.2 | -0.3 | 63
C#Cc1nc2cc(CO)ccc2[nH]1: C#Cc1nc2ccc(CO)cc2[nH]1 | 0.1 | 0.0 | 50
C#Cc1nc2cc(Cl)ccc2[nH]1: C#Cc1nc2ccc(Cl)cc2[nH]1 | -0.2 | -0.2 | 58
C#Cc1nc2cc(N)ccc2[nH]1: C#Cc1nc2ccc(N)cc2[nH]1 | -0.6 | -0.6 | 73